Conformers of CN(C)COC(=O)NCCl (calculated, gas phase, atoms numbered as in the SMILES, hydrogens last, ±0.1 kcal/mol):

conformer	shape	energy above the lowest (kcal/mol)
1	C1-N2-C4-O5 -66°; N2-C4-O5-C6 175°; C4-O5-C6-O7 -1°; O5-C6-N8-C9 166°; C6-N8-C9-Cl10 -84°	0.00
2	C1-N2-C4-O5 64°; N2-C4-O5-C6 174°; C4-O5-C6-O7 0°; O5-C6-N8-C9 -166°; C6-N8-C9-Cl10 83°	0.03
3	C1-N2-C4-O5 -62°; N2-C4-O5-C6 -99°; C4-O5-C6-O7 -1°; O5-C6-N8-C9 17°; C6-N8-C9-Cl10 77°	0.30
4	C1-N2-C4-O5 -65°; N2-C4-O5-C6 -171°; C4-O5-C6-O7 -3°; O5-C6-N8-C9 -18°; C6-N8-C9-Cl10 -74°	0.58
5	C1-N2-C4-O5 71°; N2-C4-O5-C6 179°; C4-O5-C6-O7 0°; O5-C6-N8-C9 -167°; C6-N8-C9-Cl10 85°	3.14